Computed tautomeric equilibria (isolated molecules, 298.15 K, ±0.02 eV)

| tautomer A | tautomer B | ΔH (A to B) (eV) | ΔG (A to B) (eV) | B at equilibrium (%) |
| --- | --- | --- | --- | --- |
| O=C(NCF)c1ccccc1 | OC(=NCF)c1ccccc1 | 0.483 | 0.497 | <1 |